## Enthalpies of isomers, calculated (isolated molecules, 298.15 K)

### C6H10F3NO (±0.2 kcal/mol)

| isomer | relative enthalpy (kcal/mol) |
| --- | --- |
| CN(C)/C=C\[C@@H](O)C(F)(F)F | 2.4 |
| CN(C)/C=C/[C@@H](O)C(F)(F)F | 0.0 |

### C12H11NO (±0.6 kcal/mol)

| isomer | relative enthalpy (kcal/mol) |
| --- | --- |
| C=Cc1cc(Cc2ccccc2)no1 | 37.7 |
| c1ccc(-c2ccc([C@@H]3CO3)[nH]2)cc1 | 24.5 |
| Oc1ccc2ccc(C3CC3)nc2c1 | 6.7 |
| Oc1ccc2ccc(C3CC3)cc2n1 | 1.0 |
| COc1ccc(-c2ccccc2)cn1 | 0.0 |

### C6H8O2S3 (±0.5 kcal/mol)

| isomer | relative enthalpy (kcal/mol) |
| --- | --- |
| CSc1ccc(S(C)(=O)=O)s1 | 2.4 |
| CSc1cscc1S(C)(=O)=O | 0.0 |